**Reaction enthalpies from bond strengths, computed (gas phase, 298.15 K, bond dissociation enthalpies in kcal/mol, machine-learned potential, ±0.5 kcal/mol)**

CC(=O)c1coc(N)n1 + Cl -> CC(=O)c1nc(N)oc1Cl + [H][H]
Broken: C-H in CC(=O)c1coc(N)n1 122.8, Cl-H in Cl 103.0
Formed: C-Cl in CC(=O)c1nc(N)oc1Cl 102.0, H-H in [H][H] 104.1
ΔH = 225.8 - 206.1 = 19.7 kcal/mol